## Proton affinities, computed (isolated molecules, 298.15 K, ±0.5 kcal/mol)

### COc1ccc(N)cn1

ion formed: atom; proton affinity (kcal/mol)
COc1ccc(N)c[nH+]1: N; 227.5
COc1ccc([NH3+])cn1: N; 209.4
C[OH+]c1ccc(N)cn1: O; 192.9

### CP(C)C(=O)CC1CC1

C[PH+](C)C(=O)CC1CC1: P; 220.9
CP(C)C(=[OH+])CC1CC1: O; 211.2